Isomers, calculated (gas phase, 298.15 K, from a machine-learned potential, ±1.3 kJ/mol)

C8H10O:

isomer: ΔH relative to the lowest isomer listed (kJ/mol)
CC#C/C=C\C=C/CO: 8
CC#C/C=C/C=C/CO: 1
CC#C/C=C/C=C\CO: 8
CC#C/C=C\C=C\CO: 0

C4H5F3O:

FC[C@H]1O[C@@H]1C(F)F: 83
O[C@H]1C[C@@H]1C(F)(F)F: 0
FC(F)(F)[C@H]1CCO1: 18
FC(F)(F)OC1CC1: 5

C14H17N3O2S:

O=C(Nc1cccc2c1CCN2)[C@H]1C[C@@H]2SCO[C@@H]2N1: 0
O=C(Nc1cccc2c1CCN2)[C@H]1C[C@@H]2SCO[C@H]2N1: 51
O=C(Nc1cccc2c1CCN2)[C@H]1C[C@H]2SCO[C@@H]2N1: 57
O=C(Nc1cccc2c1CCN2)[C@H]1C[C@H]2SCO[C@H]2N1: 0